Conformers (computed, isolated molecules, atoms numbered as in the SMILES, hydrogens last, ±0.1 kcal/mol)

CN(C)c1cc(C[C@H]2CNCO2)ns1:

| conformer | shape | energy above the lowest (kcal/mol) |
| --- | --- | --- |
| 1 | C1-N2-C4-C5 159°; C5-C6-C7-C8 -82°; C6-C7-C8-C9 -52° | 0.00 |
| 2 | C1-N2-C4-C5 -19°; C5-C6-C7-C8 -82°; C6-C7-C8-C9 -53° | 0.03 |
| 3 | C1-N2-C4-C5 -161°; C5-C6-C7-C8 -73°; C6-C7-C8-C9 -56° | 1.48 |
| 4 | C1-N2-C4-C5 -19°; C5-C6-C7-C8 80°; C6-C7-C8-C9 65° | 2.28 |
| 5 | C1-N2-C4-C5 -18°; C5-C6-C7-C8 -129°; C6-C7-C8-C9 68° | 2.65 |

CN(C)c1cc(CCCc2ncc[nH]2)c2ccncc2c1:

| conformer | shape | energy above the lowest (kcal/mol) |
| --- | --- | --- |
| 1 | C1-N2-C4-C5 175°; C5-C6-C7-C8 102°; C6-C7-C8-C9 -45°; C7-C8-C9-C10 -54°; C8-C9-C10-N11 -37° | 0.00 |
| 2 | C1-N2-C4-C5 9°; C5-C6-C7-C8 102°; C6-C7-C8-C9 -72°; C7-C8-C9-C10 66°; C8-C9-C10-N11 -135° | 0.30 |
| 3 | C1-N2-C4-C5 21°; C5-C6-C7-C8 -69°; C6-C7-C8-C9 -51°; C7-C8-C9-C10 84°; C8-C9-C10-N11 59° | 0.73 |
| 4 | C1-N2-C4-C5 -169°; C5-C6-C7-C8 -74°; C6-C7-C8-C9 -54°; C7-C8-C9-C10 -62°; C8-C9-C10-N11 -28° | 0.81 |
| 5 | C1-N2-C4-C5 -169°; C5-C6-C7-C8 75°; C6-C7-C8-C9 55°; C7-C8-C9-C10 62°; C8-C9-C10-N11 27° | 0.82 |